Computed conformers (gas phase, atoms numbered as in the SMILES, hydrogens last, ±0.4 kJ/mol)

CO[C@@H]1CC[C@H](O)[C@H](C)C1:

conformer  shape                                                                                           ΔE (kJ/mol)
1          C1-O2-C3-C4 -72°; C5-C6-O7-H20 177°; O2 on C3 equatorial; O7 on C6 axial; C9 on C8 equatorial   0.00
2          C1-O2-C3-C4 -167°; C5-C6-O7-H20 55°; O2 on C3 equatorial; O7 on C6 axial; C9 on C8 equatorial   0.59
3          C1-O2-C3-C4 -164°; C5-C6-O7-H20 -54°; O2 on C3 equatorial; O7 on C6 axial; C9 on C8 equatorial  2.27
4          C1-O2-C3-C4 57°; C5-C6-O7-H20 174°; O2 on C3 equatorial; O7 on C6 axial; C9 on C8 equatorial    7.37
5          C1-O2-C3-C4 -64°; C5-C6-O7-H20 -51°; hydrogen bond O7-H···O2 1.91 Å                             9.18

CO[C@@H]1CC[C@@H](O)C[C@@H]1NC(C)=O:

conformer  shape                                                                                                                                    ΔE (kJ/mol)
1          C1-O2-C3-C4 -69°; C5-C6-O7-H23 171°; C8-C9-N10-C11 79°; C9-N10-C11-C12 -174°; O2 on C3 axial; O7 on C6 axial; N10 on C9 equatorial       0.00
2          C1-O2-C3-C4 -72°; C5-C6-O7-H23 -63°; C8-C9-N10-C11 90°; C9-N10-C11-C12 -176°; O2 on C3 axial; O7 on C6 axial; N10 on C9 equatorial       5.61
3          C1-O2-C3-C4 -171°; C5-C6-O7-H23 -61°; C8-C9-N10-C11 77°; C9-N10-C11-C12 173°; O2 on C3 equatorial; O7 on C6 equatorial; N10 on C9 axial  9.95
4          C1-O2-C3-C4 -73°; C5-C6-O7-H23 -61°; C8-C9-N10-C11 88°; C9-N10-C11-C12 12°; O2 on C3 axial; O7 on C6 axial; N10 on C9 equatorial         13.04
5          C1-O2-C3-C4 -77°; C5-C6-O7-H23 -175°; C8-C9-N10-C11 91°; C9-N10-C11-C12 9°; O2 on C3 axial; O7 on C6 axial; N10 on C9 equatorial         14.08

CO[C@@H]1CC[C@H](O)C[C@@H]1NC(C)=O:

conformer  shape                                                                                                                                                                 ΔE (kJ/mol)
1          C1-O2-C3-C4 -70°; C5-C6-O7-H23 -177°; C8-C9-N10-C11 83°; C9-N10-C11-C12 -177°; O2 on C3 axial; O7 on C6 equatorial; N10 on C9 equatorial                              0.00
2          C1-O2-C3-C4 -165°; C5-C6-O7-H23 172°; C8-C9-N10-C11 135°; C9-N10-C11-C12 176°; O2 on C3 equatorial; O7 on C6 axial; N10 on C9 axial; hydrogen bond N10-H···O7 2.19 Å  0.79
3          C1-O2-C3-C4 -80°; C5-C6-O7-H23 57°; C8-C9-N10-C11 156°; C9-N10-C11-C12 172°; O2 on C3 axial; O7 on C6 equatorial; N10 on C9 equatorial                                3.16
4          C1-O2-C3-C4 -165°; C5-C6-O7-H23 -153°; C8-C9-N10-C11 30°; C9-N10-C11-C12 179°; O2 on C3 equatorial; O7 on C6 axial; N10 on C9 axial; hydrogen bond O7-H···O13 2.00 Å  4.79